Enthalpies of isomers (computed, gas phase, 298.15 K):

C8H15NS (±0.5 kcal/mol):

isomer: enthalpy above the lowest of these (kcal/mol)
C1C[C@H]2CSCC[C@@H]2CN1: 0.0
CSC[C@H]1C[C@@H]2CCN[C@@H]21: 19.6

C6H9NO2 (±0.4 kcal/mol):

C/C=N/C(=O)CC(C)=O: 0.0
CC(=O)C/C=N/C(C)=O: 0.5
C=NC(=O)CCC(C)=O: 3.0
C=CCNC(=O)CC=O: 5.4
O=C(CC1CC1)/N=C\O: 9.8
CCCC(=O)/N=C/C=O: 10.8
C=C/C=N/C(=O)CCO: 16.3
C=CC/C=N/C(=O)CO: 20.1
C#CCC(=O)NCCO: 25.8
C/C=N/C(=O)C[C@H]1CO1: 29.2
CCC(=O)/N=C/[C@H]1CO1: 29.8
C#CCNC(=O)COC: 40.1

C8H11ClO4 (±0.6 kcal/mol):

CC(=O)CCC(=O)OC(=O)CCCl: 0.0
COC(=O)[C@]1(C(C)=O)[C@H](Cl)[C@]1(C)O: 29.6

C9H11BrN2O (±0.2 kcal/mol):

CC(C)c1nc(/C=N/O)ccc1Br: 0.0
CC(C)c1nc(/C=N\O)ccc1Br: 1.1

C6H11NO (±0.18 kcal/mol):

C/C(=N\O)C1CCC1: 0.0
C/C(=N/O)C1CCC1: 0.9

C7H12O2S (±0.2 kcal/mol):

COC/C=C/[C@H](C=O)SC: 0.0
COC/C=C\[C@H](C=O)SC: 0.7

C8H8F2N2 (±0.5 kcal/mol):

C=C(C)c1ccnc(C(F)F)n1: 0.0
FC(F)C/N=C/c1ccncc1: 1.0
FC(F)[N@]1C[C@H]1c1ccncc1: 13.3
FC(F)[C@H]1CN1c1ccncc1: 17.0

C11H12O5 (±0.7 kcal/mol):

CC(=O)OC[C@H](Oc1ccccc1)C(=O)O: 0.0
COC(=O)COC(=O)c1cccc(CO)c1: 4.5
COC(=O)COc1cccc(C(=O)OC)c1: 10.9
CC(=O)COC(=O)OCOc1ccccc1: 13.3